Calculated forces (±9 kJ/mol/nm), one bond to hydrogen stretched or pressed. Atoms in the order of the SMILES, hydrogens last

molecule	bond	relaxed length (nm)	length (nm)	force on H, away from its neighbour (kJ/mol/nm)	energy above the relaxed shape (kJ/mol)
CC(=O)OCSC(=O)CCN	C10–H20	0.1094	0.1313	-3559	48.0
C=C[C@@H](CC(=O)O)C[C@H](C=C)C(=C)C	C9–H24	0.1096	0.0965	5904	34.1